## Enthalpies of isomers, calculated (isolated molecules, 298.15 K)

### C8H11N3O6 (±3 kJ/mol)

| isomer | relative enthalpy (kJ/mol) |
| --- | --- |
| NC(=O)OC(=O)N1C[C@H](C=O)CC[C@@H]1[N+](=O)[O-] | 0 |
| O=C(O)CCOc1[nH]cnc1OCC[N+](=O)[O-] | 147 |

### C11H16N4O6S (±1.3 kJ/mol)

| isomer | relative enthalpy (kJ/mol) |
| --- | --- |
| C[C@H](c1coc(NC[C@H]2SCO[C@H]2[N+](=O)[O-])n1)[C@H](O)C(N)=O | 0 |
| C[C@H](c1coc(NC[C@H]2SCO[C@@H]2[N+](=O)[O-])n1)[C@H](O)C(N)=O | 1 |
| C[C@H](c1coc(NC[C@@H]2SCO[C@H]2[N+](=O)[O-])n1)[C@@H](O)C(N)=O | 6 |
| C[C@H](c1coc(NC[C@H]2SCO[C@H]2[N+](=O)[O-])n1)[C@@H](O)C(N)=O | 12 |

### C15H22N2OS (±1.2 kJ/mol)

| isomer | relative enthalpy (kJ/mol) |
| --- | --- |
| CC(C)[C@H]1C[C@@H](C(=O)Nc2ccncc2)[C@H](C)CS1 | 0 |
| CC(C)[C@H]1C[C@@H](C(=O)Nc2ccncc2)[C@@H](C)CS1 | 6 |
| CC(C)[C@H]1C[C@H](C(=O)Nc2ccncc2)[C@H](C)CS1 | 6 |
| CC(C)[C@H]1C[C@H](C(=O)Nc2ccncc2)[C@@H](C)CS1 | 9 |

### C14H18N2O3S (±1.3 kJ/mol)

| isomer | relative enthalpy (kJ/mol) |
| --- | --- |
| C=C(O)c1cc(/C=C(\O)[C@]2(S)CCCO2)cc(NC)n1 | 0 |
| C=C(O)c1cc(/C=C(/O)[C@]2(S)CCCO2)cc(NC)n1 | 18 |